Computed enthalpies of homolysis (gas phase, 298.15 K, ±0.02 eV)

**CS(=O)(=O)N1CCCC1=O**

bond,radicals formed,enthalpy of homolysis (eV)
C-H,[CH2]S(=O)(=O)N1CCCC1=O + hydrogen atom ([H]),4.541
C-H,CS(=O)(=O)N1C[CH]CC1=O + hydrogen atom ([H]),4.279
C-H,CS(=O)(=O)N1[CH]CCC1=O + hydrogen atom ([H]),4.156
C-H,CS(=O)(=O)N1CC[CH]C1=O + hydrogen atom ([H]),4.113
C-S,methyl radical ([CH3]) + O=C1CCCN1[S](=O)=O,3.378
N-S,C[S](=O)=O + O=C1CCC[N]1,3.358

**C=CC1CC(OC(C)=O)CCC1C(=O)O**

bond,radicals formed,enthalpy of homolysis (eV)
C-H,[CH]=CC1CC(OC(C)=O)CCC1C(=O)O + hydrogen atom ([H]),4.838
C-O,C=CC1CC(OC(C)=O)CCC1[C]=O + hydroxyl radical ([OH]),4.753
O-H,C=CC1CC(OC(C)=O)CCC1C([O])=O + hydrogen atom ([H]),4.749
C-H,C=[C]C1CC(OC(C)=O)CCC1C(=O)O + hydrogen atom ([H]),4.700
C-O,C=CC1CC([O])CCC1C(=O)O + acetyl radical (C[C]=O),4.378
C-H,C=CC1[CH]C(OC(C)=O)CCC1C(=O)O + hydrogen atom ([H]),4.373
C-C,vinyl radical ([CH]=C) + CC(=O)OC1C[CH]C(C(=O)O)CC1,4.354
C-H,C=CC1CC(OC(C)=O)C[CH]C1C(=O)O + hydrogen atom ([H]),4.340
C-H,C=CC1CC(OC(C)=O)[CH]CC1C(=O)O + hydrogen atom ([H]),4.337
C-H,C=CC1C[C](OC(C)=O)CCC1C(=O)O + hydrogen atom ([H]),4.327
C-H,[CH2]C(=O)OC1CCC(C(=O)O)C(C=C)C1 + hydrogen atom ([H]),4.290
C-C,C=CC1CC(O[C]=O)CCC1C(=O)O + methyl radical ([CH3]),4.076
C-H,C=CC1CC(OC(C)=O)CC[C]1C(=O)O + hydrogen atom ([H]),4.020
C-C,C=CC1[CH]CCC(OC(C)=O)C1 + O=[C]O,4.002
C-O,C=CC1C[CH]CCC1C(=O)O + CC([O])=O,3.930
C-H,C=C[C]1CC(OC(C)=O)CCC1C(=O)O + hydrogen atom ([H]),3.738

**CC(CS)C1CC1**

bond,radicals formed,enthalpy of homolysis (eV)
C-H,CC(CS)C1[CH]C1 + hydrogen atom ([H]),4.724
C-H,CC(CS)[C]1CC1 + hydrogen atom ([H]),4.618
C-H,[CH2]C(CS)C1CC1 + hydrogen atom ([H]),4.426
C-C,C[CH]CS + [CH]1CC1,4.182
C-H,CC([CH]S)C1CC1 + hydrogen atom ([H]),4.076
C-H,C[C](CS)C1CC1 + hydrogen atom ([H]),4.074
S-H,CC(C[S])C1CC1 + hydrogen atom ([H]),3.759
C-C,methyl radical ([CH3]) + SC[CH]C1CC1,3.707
C-C,C[CH]C1CC1 + [CH2]S,3.503
C-S,[CH2]C(C)C1CC1 + sulfanyl radical ([SH]),3.259

**O=Cc1cnccc1O**

bond,radicals formed,enthalpy of homolysis (eV)
C-O,O=Cc1[c]ccnc1 + hydroxyl radical ([OH]),5.224
C-H,O=Cc1cnc[c]c1O + hydrogen atom ([H]),5.023
C-H,O=Cc1cn[c]cc1O + hydrogen atom ([H]),4.686
C-H,O=Cc1[c]nccc1O + hydrogen atom ([H]),4.631
C-C,formyl radical ([CH]=O) + Oc1[c]cncc1,4.599
O-H,[O]c1ccncc1C=O + hydrogen atom ([H]),4.457
C-H,O=[C]c1cnccc1O + hydrogen atom ([H]),4.053